Calculated positions (Å), a relaxed molecule. Atoms in no particular order

| atom | x (Å) | y (Å) | z (Å) |
| --- | --- | --- | --- |
| H1 | 1.793 | -0.646 | -2.174 |
| C2 | 1.642 | 0.426 | -2.167 |
| C3 | -1.995 | -0.522 | 0.854 |
| H4 | -1.537 | -1.221 | -1.758 |
| C5 | -1.403 | 0.344 | -0.257 |
| H6 | 2.531 | 0.317 | 0.667 |
| C7 | 1.703 | -1.158 | 1.986 |
| C8 | 2.342 | -2.230 | 1.528 |
| H9 | -2.960 | 1.820 | -0.068 |
| C10 | 0.130 | 0.243 | -0.188 |
| C11 | -1.870 | 1.786 | -0.081 |
| H12 | 2.154 | 1.006 | -2.921 |
| H13 | 2.210 | -3.220 | 1.934 |
| Br14 | 3.583 | -2.200 | 0.106 |
| C15 | 0.852 | 1.001 | -1.261 |
| H16 | -1.663 | -1.558 | 0.756 |
| H17 | -3.084 | -0.509 | 0.797 |
| C18 | -1.871 | -0.193 | -1.608 |
| H19 | -1.697 | -0.157 | 1.835 |
| H20 | -1.501 | 2.202 | 0.855 |
| H21 | -1.531 | 2.420 | -0.900 |
| H22 | 2.142 | 0.901 | 2.292 |
| H23 | -2.960 | -0.183 | -1.652 |
| H24 | 0.726 | 2.077 | -1.253 |
| O25 | 0.541 | 0.739 | 1.089 |
| H26 | 1.007 | -1.323 | 2.801 |
| H27 | -1.491 | 0.409 | -2.431 |
| H28 | 0.395 | -0.819 | -0.268 |
| C29 | 1.811 | 0.249 | 1.486 |

Bonds of each atom but hydrogen, with their lengths:
C2: H1 1.083, H12 1.080, C15 1.333
C3: C5 1.528, H16 1.092, H17 1.091, H19 1.088
C5: C3 1.528, C10 1.538, C11 1.526, C18 1.527
C7: C8 1.329, H26 1.084, C29 1.497
C8: C7 1.329, H13 1.078, Br14 1.888
C10: C5 1.538, C15 1.499, O25 1.430, H28 1.097
C11: C5 1.526, H9 1.091, H20 1.089, H21 1.090
Br14: C8 1.888
C15: C2 1.333, C10 1.499, H24 1.083
C18: H4 1.091, C5 1.527, H23 1.090, H27 1.088
O25: C10 1.430, C29 1.418
C29: H6 1.093, C7 1.497, H22 1.088, O25 1.418

Double bonds: C2=C15, C7=C8

SMILES: C=C[C@@H](OC/C=C\Br)C(C)(C)C

Atoms in the order of the SMILES: C2, C15, C10, O25, C29, C7, C8, Br14, C5, C18, C3, C11